Relaxed molecules, calculated positions (Å). Atoms in the order of the SMILES, hydrogens last

Cc1ccc(CC(=O)CCCl)cc1

26
Cc1ccc(CC(=O)CCCl)cc1
C -3.506 -0.278 2.126
C -2.314 0.167 1.328
C -1.176 0.667 1.956
C -0.082 1.105 1.216
C -0.102 1.060 -0.175
C 1.090 1.495 -0.993
C 1.703 0.288 -1.674
O 1.513 0.050 -2.847
C 2.526 -0.627 -0.796
C 2.870 -1.921 -1.496
Cl 3.820 -2.977 -0.412
C -1.238 0.557 -0.810
C -2.326 0.118 -0.067
H -3.210 -0.606 3.122
H -4.220 0.538 2.244
H -4.023 -1.099 1.634
H -1.140 0.711 3.037
H 0.793 1.486 1.727
H 1.828 1.966 -0.344
H 0.796 2.200 -1.768
H 1.976 -0.819 0.127
H 3.436 -0.095 -0.506
H 3.470 -1.748 -2.384
H 1.978 -2.470 -1.778
H -1.263 0.503 -1.891
H -3.198 -0.272 -0.577

Bonds of each atom but hydrogen, with their lengths:
C1: C2 1.502, H14 1.090, H15 1.091, H16 1.088
C2: C1 1.502, C3 1.393, C13 1.396
C3: C2 1.393, C4 1.392, H17 1.082
C4: C3 1.392, C5 1.392, H18 1.083
C5: C4 1.392, C6 1.510, C12 1.395
C6: C5 1.510, C7 1.515, H19 1.090, H20 1.088
C7: C6 1.515, O8 1.212, C9 1.512
O8: C7 1.212
C9: C7 1.512, C10 1.511, H21 1.091, H22 1.093
C10: C9 1.511, Cl11 1.787, H23 1.086, H24 1.085
Cl11: C10 1.787
C12: C5 1.395, C13 1.389, H25 1.083
C13: C2 1.396, C12 1.389, H26 1.083

COc1ccc([C@@H]2C[C@H]2Br)cc1

23
COc1ccc([C@@H]2C[C@H]2Br)cc1
C -1.419 -3.750 0.988
O -0.909 -2.667 1.739
C -0.628 -1.524 1.058
C -0.785 -1.366 -0.315
C -0.456 -0.146 -0.907
C 0.022 0.919 -0.155
C 0.340 2.230 -0.787
C 1.263 2.308 -1.981
C 1.717 2.791 -0.641
Br 1.943 4.665 -0.349
C 0.172 0.740 1.224
C -0.145 -0.463 1.827
H -2.361 -3.485 0.504
H -1.590 -4.552 1.698
H -0.704 -4.080 0.232
H -1.153 -2.171 -0.932
H -0.576 -0.029 -1.976
H -0.454 2.967 -0.778
H 1.703 1.390 -2.341
H 1.050 3.053 -2.732
H 2.451 2.218 -0.099
H 0.546 1.558 1.827
H -0.028 -0.607 2.892

Bonds of each atom but hydrogen, with their lengths:
C1: O2 1.413, H13 1.092, H14 1.085, H15 1.092
O2: C1 1.413, C3 1.360
C3: O2 1.360, C4 1.391, C12 1.397
C4: C3 1.391, C5 1.395, H16 1.079
C5: C4 1.395, C6 1.389, H17 1.082
C6: C5 1.389, C7 1.490, C11 1.399
C7: C6 1.490, C8 1.511, C9 1.494, H18 1.083
C8: C7 1.511, C9 1.495, H19 1.080, H20 1.079
C9: C7 1.494, C8 1.495, Br10 1.910, H21 1.077
Br10: C9 1.910
C11: C6 1.399, C12 1.383, H22 1.083
C12: C3 1.397, C11 1.383, H23 1.081

CC(C)(C)[C@@H]1CS1

19
CC(C)(C)[C@@H]1CS1
C 0.221 -1.458 0.411
C 0.265 0.058 0.259
C 1.719 0.523 0.223
C -0.456 0.710 1.441
C -0.423 0.545 -1.006
C -1.572 -0.151 -1.625
S -0.050 -0.218 -2.615
H 0.633 -1.951 -0.469
H -0.796 -1.818 0.569
H 0.812 -1.753 1.278
H 2.227 0.263 1.153
H 1.780 1.605 0.094
H 2.249 0.052 -0.604
H -0.412 1.799 1.376
H 0.007 0.410 2.380
H -1.505 0.413 1.469
H -0.454 1.628 -1.076
H -2.367 0.445 -2.047
H -1.877 -1.101 -1.209

Bonds of each atom but hydrogen, with their lengths:
C1: C2 1.524, H8 1.090, H9 1.090, H10 1.090
C2: C1 1.524, C3 1.527, C4 1.530, C5 1.520
C3: C2 1.527, H11 1.091, H12 1.091, H13 1.089
C4: C2 1.530, H14 1.092, H15 1.089, H16 1.091
C5: C2 1.520, C6 1.479, S7 1.819, H17 1.086
C6: C5 1.479, S7 1.817, H18 1.080, H19 1.081
S7: C5 1.819, C6 1.817